## Enthalpies of isomers (computed, gas phase, 298.15 K)

### C7H11O3P (±0.009 eV)

| isomer | relative enthalpy (eV) |
| --- | --- |
| CP(C)COC(=O)/C=C\C=O | 0.100 |
| CP(C)COC(=O)/C=C/C=O | 0.000 |

### C8H14F2 (±0.009 eV)

| isomer | relative enthalpy (eV) |
| --- | --- |
| CC(C)[C@H]1CC[C@H]1C(F)F | 0.079 |
| CC(C)[C@H]1CC[C@@H]1C(F)F | 0.000 |

### C9H16O3Si (±0.01 eV)

| isomer | relative enthalpy (eV) |
| --- | --- |
| CC(=O)O/C=C/[C@H](C=O)[Si](C)(C)C | 0.077 |
| CC(=O)O/C=C\[C@H](C=O)[Si](C)(C)C | 0.000 |

### C14H17N5O (±0.013 eV)

| isomer | relative enthalpy (eV) |
| --- | --- |
| CC(C)(C)[C@H]1C[C@@H](C#Cn2cncn2)Nc2ncoc21 | 0.037 |
| CC(C)(C)[C@H]1C[C@H](C#Cn2cncn2)Nc2ncoc21 | 0.000 |

### C14H17NO2 (±0.03 eV)

| isomer | relative enthalpy (eV) |
| --- | --- |
| CC(C)(C)[C@H]1C=C(c2ccc([N+](=O)[O-])cc2)C1 | 4.308 |
| C=C[C@H]1CC[C@H]([N+](=O)[O-])C[C@@H]1c1ccccc1 | 3.460 |
| COc1ccc([C@](O)(C#N)CC2CCC2)cc1 | 2.257 |
| C=C[C@H](OC/C=C/c1ccc(N)cc1)C(C)=O | 2.222 |
| C=C/C=C(\C(=O)N(C)C)c1ccc(OC)cc1 | 1.968 |
| CC(C)(C)c1cc2cccc(O)c2cc1NO | 1.937 |
| CC#CCC(=O)O[C@H](C)Cc1ccc(N)cc1 | 1.707 |
| Nc1ccc(C(=O)CCC(=O)C2CCC2)cc1 | 1.212 |
| O=C(Oc1cccnc1)[C@H]1CC[C@@H]2CCC[C@@H]21 | 0.560 |
| CC(C)(C)COC(=O)Cc1ccc(C#N)cc1 | 0.326 |
| CC(=O)Oc1c[nH]c2cc(C(C)(C)C)ccc12 | 0.220 |
| COC(=O)c1cc2cccc(C(C)(C)C)c2[nH]1 | 0.000 |

### C7H9FN2S (±0.02 eV)

| isomer | relative enthalpy (eV) |
| --- | --- |
| C=C(c1nnsc1F)C(C)C | 2.062 |
| Cc1c(S)cc(N)c(F)c1N | 0.000 |

### C7H11ClN4O2 (±0.01 eV)

| isomer | relative enthalpy (eV) |
| --- | --- |
| NC(=O)N[C@]1(Cl)[C@H]2CCN[C@]21/C=N\O | 0.091 |
| NC(=O)N[C@]1(Cl)[C@H]2CCN[C@]21/C=N/O | 0.000 |

### C7H7Cl (±0.008 eV)

| isomer | relative enthalpy (eV) |
| --- | --- |
| C=C(C#CC)/C=C\Cl | 0.155 |
| C=C(C#CC)/C=C/Cl | 0.000 |